Calculated proton affinities of CC(CF)OC(=O)CN(C)C (isolated molecules, 298.15 K, ±2 kJ/mol):

ion formed              atom  proton affinity (kJ/mol)
CC(CF)OC(=O)C[NH+](C)C  N     970.4